Fish cut from copper chloride, Cu13Cl13, computed:

Root-mean-square spreads of the atoms along three axes (Å): as cut 5.0 × 1.8 × 1.4, relaxed 3.5 × 1.9 × 1.4

Energy released: 17.9 eV, ±2%